## Acidities, calculated (gas phase, 298.15 K, ±0.5 kcal/mol)

### C1CCC2CNC2NC1

ion formed: atom; deprotonation enthalpy (kcal/mol)
C1CCC2CNC2[N-]C1: N; 382.4
C1CCC2C[N-]C2NC1: N; 388.1

### Fc1c[nH]c(F)c1

Fc1c[n-]c(F)c1: N; 342.3

### Nc1csc([N+](=O)[O-])n1

[NH-]c1csc([N+](=O)[O-])n1: N; 350.2

### C#COCc1nnsn1

[C-]#COCc1nnsn1: C; 374.1

### NCNC(=S)NS

NCNC(=S)N[S-]: S; 325.2
NCNC(=S)[N-]S: N; 335.3
NC[N-]C(=S)NS: N; 340.9

### C#CC(C)CCC

[C-]#CC(C)CCC: C; 379.3

### O=[N+]([O-])C(Br)CO

O=[N+]([O-])[C-](Br)CO: C; 337.8
O=[N+]([O-])C(Br)C[O-]: O; 351.5

### NC(=O)CC#CCF

NC(=O)[CH-]C#CCF: C; 348.9
[NH-]C(=O)CC#CCF: N; 355.4

### CN(CN)C(=O)CC#N

CN(CN)C(=O)[CH-]C#N: C; 343.1
CN(C[NH-])C(=O)CC#N: N; 369.0